Fish of single atoms of Na, Na14, computed:

Start (Å):
Na 4.69 1.08 -0.02
Na 2.45 2.09 -0.05
Na 0.32 3.13 0.02
Na -1.59 2.06 0.07
Na -3.32 0.51 0.03
Na -5.16 -1.04 0.01
Na -6.78 -2.35 0.03
Na -6.67 -0.01 0.01
Na -6.73 2.38 0.07
Na -5.01 1.05 -0.06
Na -1.36 -2.10 0.10
Na 0.35 -3.13 0.16
Na 2.53 -2.08 0.03
Na 4.64 -1.07 -0.04

Relaxed: Na14
Energy released: 448 kcal/mol, ±2%

Heated to 2200 K, 1.5 ps at each temperature: 6 Na2 and 2 Na